# Conformers of O=C(O[C@H]1CCCc2ccccc2C1)c1ccccc1 (computed, isolated molecules, atoms numbered as in the SMILES, hydrogens last, ±0.1 kcal/mol)

conformer,shape,ΔE (kcal/mol)
1,O1-C2-O3-C4 0°; C2-O3-C4-C5 158°; O1-C2-C15-C16 179°,0.00
2,O1-C2-O3-C4 1°; C2-O3-C4-C5 83°; O1-C2-C15-C16 1°,0.31
3,O1-C2-O3-C4 -1°; C2-O3-C4-C5 -68°; O1-C2-C15-C16 -1°,2.37